## Calculated enthalpies of isomers (gas phase, 298.15 K)

### C14H17FO (±0.3 kcal/mol)

| isomer | ΔH relative to the lowest isomer listed (kcal/mol) |
| --- | --- |
| C=C[C@H](C[C@@H](C=C)c1ccc(F)cc1)OC | 0.0 |
| C=C[C@@H](C[C@@H](C=C)OC)c1ccc(F)cc1 | 0.9 |

### C12H14O3 (±0.7 kcal/mol)

| isomer | ΔH relative to the lowest isomer listed (kcal/mol) |
| --- | --- |
| COC(=O)CC(=O)Cc1ccc(C)cc1 | 10.7 |
| CCC(=O)OC(=O)Cc1ccc(C)cc1 | 0.0 |
| C[C@H](Cc1ccccc1)OC(=O)CC=O | 12.9 |
| CCC(=O)OC(=O)CCc1ccccc1 | 2.1 |
| CC(=O)CC(=O)OCCc1ccccc1 | 10.2 |
| CC#CC[C@H](C)OC(=O)Cc1ccco1 | 58.7 |

### C4H9NO3S (±0.4 kcal/mol)

| isomer | ΔH relative to the lowest isomer listed (kcal/mol) |
| --- | --- |
| NS(=O)(=O)[C@H]1CCOC1 | 29.1 |
| CO[C@](O)(S)CC(N)=O | 9.3 |
| CS[C@H](O)C(=O)OCN | 16.0 |
| CSCC(O)(O)C(N)=O | 0.0 |
| CO[C@H](N)C(=O)OCS | 27.8 |

### C6H11NO2S (±0.5 kcal/mol)

| isomer | ΔH relative to the lowest isomer listed (kcal/mol) |
| --- | --- |
| C=C[C@H](OC(C)=N)[S@@](C)=O | 40.8 |
| CN(C)[C@H]1C(=O)OC[C@@H]1S | 12.4 |
| CS[C@H]1COC(=O)[C@@H]1CN | 0.0 |
| CC(=O)C[N@]1C[C@H]1[S@](C)=O | 53.6 |
| C=C[C@H](CN)OC(=O)CS | 16.4 |
| C=C(C)[C@H]1C[N@]1S(C)(=O)=O | 42.9 |
| CS(=O)(=O)[N@]1C[C@H]1C1CC1 | 50.9 |
| CC(=O)C[C@H]1C[N@]1[S@@](C)=O | 41.1 |

### C12H22N6O4 (±0.9 kcal/mol)

| isomer | ΔH relative to the lowest isomer listed (kcal/mol) |
| --- | --- |
| CN(C)CN(C)[C@](N)(O)[C@@H]1COCC[C@H]1C(=O)c1nnon1 | 0.0 |
| NN[C@H](CCOC(=O)c1nnon1)CC1(CO)CCNCC1 | 6.8 |

### C10H11NO3S (±0.2 kcal/mol)

| isomer | ΔH relative to the lowest isomer listed (kcal/mol) |
| --- | --- |
| CS(=O)(=O)CC(=O)/N=C/c1ccccc1 | 0.0 |
| CS(=O)(=O)CC(=O)/N=C\c1ccccc1 | 3.4 |

### C7H14N2O2 (±0.5 kcal/mol)

| isomer | ΔH relative to the lowest isomer listed (kcal/mol) |
| --- | --- |
| NC[C@H]1CCC[C@@H](C(=O)O)N1 | 0.0 |
| C=C(C)CNC(=O)[C@H](N)CO | 15.2 |
| C=CCOC(=O)NCN(C)C | 27.0 |
| COC[C@](O)(C#N)CN(C)C | 46.4 |

### C16H15N3O4S (±0.3 kcal/mol)

| isomer | ΔH relative to the lowest isomer listed (kcal/mol) |
| --- | --- |
| O=C(Oc1cnncc1/N=C/[C@H]1C[C@H](O)SCO1)c1ccccc1 | 0.0 |
| O=C(Oc1cnncc1/N=C/[C@H]1C[C@@H](O)SCO1)c1ccccc1 | 0.1 |
| O=C(Oc1cnncc1/N=C\[C@H]1C[C@@H](O)SCO1)c1ccccc1 | 3.3 |
| O=C(Oc1cnncc1/N=C\[C@H]1C[C@H](O)SCO1)c1ccccc1 | 1.4 |